## Bond strengths, computed (isolated molecules, 298.15 K, machine-learned potential, ±0.6 kcal/mol)

### O=Cc1nc2ccc(O)cc2[nH]1

bond	radicals formed	bond dissociation enthalpy (kcal/mol)
C-H	O=Cc1nc2ccc(O)[c]c2[nH]1 + [H]	115.0
C-H	O=Cc1nc2[c]cc(O)cc2[nH]1 + [H]	114.9
C-H	O=Cc1nc2c[c]c(O)cc2[nH]1 + [H]	113.7
C-O	O=Cc1nc2cc[c]cc2[nH]1 + [OH]	111.5
C-C	[CH]=O + Oc1ccc2n[c][nH]c2c1	104.3
N-H	O=CC1=Nc2ccc(O)cc2[N]1 + [H]	100.3
C-H	O=[C]c1nc2ccc(O)cc2[nH]1 + [H]	94.6
O-H	[O]c1ccc2nc(C=O)[nH]c2c1 + [H]	85.2

### O=Cc1nc2ccc(S)cc2[nH]1

bond	radicals formed	bond dissociation enthalpy (kcal/mol)
C-H	O=Cc1nc2[c]cc(S)cc2[nH]1 + [H]	114.8
C-H	O=Cc1nc2ccc(S)[c]c2[nH]1 + [H]	114.1
C-H	O=Cc1nc2c[c]c(S)cc2[nH]1 + [H]	113.3
C-C	[CH]=O + Sc1ccc2n[c][nH]c2c1	104.1
N-H	O=CC1=Nc2ccc(S)cc2[N]1 + [H]	100.8
C-H	O=[C]c1nc2ccc(S)cc2[nH]1 + [H]	94.7
C-S	O=Cc1nc2cc[c]cc2[nH]1 + [SH]	87.7
S-H	O=Cc1nc2ccc([S])cc2[nH]1 + [H]	79.5

### O=Cc1nc2ccccc2[nH]1

bond	radicals formed	bond dissociation enthalpy (kcal/mol)
C-H	O=Cc1nc2[c]cccc2[nH]1 + [H]	114.8
C-H	O=Cc1nc2ccc[c]c2[nH]1 + [H]	113.9
C-H	O=Cc1nc2c[c]ccc2[nH]1 + [H]	113.3
C-H	O=Cc1nc2cc[c]cc2[nH]1 + [H]	113.2
N-H	O=CC1=Nc2ccccc2[N]1 + [H]	105.0
C-C	[CH]=O + [c]1nc2ccccc2[nH]1	103.8
C-H	O=[C]c1nc2ccccc2[nH]1 + [H]	94.6

### O=[N+]([O-])c1ccc2nc(-c3ccccc3)[nH]c2c1

bond	radicals formed	bond dissociation enthalpy (kcal/mol)
C-C	O=[N+]([O-])c1ccc2n[c][nH]c2c1 + [c]1ccccc1	125.3
C-H	O=[N+]([O-])c1[c]c2[nH]c(-c3ccccc3)nc2cc1 + [H]	116.1
C-H	O=[N+]([O-])c1[c]cc2nc(-c3ccccc3)[nH]c2c1 + [H]	115.6
C-H	O=[N+]([O-])c1c[c]c2nc(-c3ccccc3)[nH]c2c1 + [H]	115.3
C-H	O=[N+]([O-])c1ccc2nc(-c3cc[c]cc3)[nH]c2c1 + [H]	113.2
C-H	O=[N+]([O-])c1ccc2nc(-c3c[c]ccc3)[nH]c2c1 + [H]	113.0
C-H	O=[N+]([O-])c1ccc2nc(-c3[c]cccc3)[nH]c2c1 + [H]	111.4
N-H	O=[N+]([O-])c1ccc2c(c1)[N]C(c1ccccc1)=N2 + [H]	98.3
C-N	O=[N+][O-] + [c]1ccc2nc(-c3ccccc3)[nH]c2c1	75.1

### O=[N+]([O-])c1ccc2nc(C(F)(F)F)[nH]c2c1

bond	radicals formed	bond dissociation enthalpy (kcal/mol)
C-F	O=[N+]([O-])c1ccc2nc([C](F)F)[nH]c2c1 + [F]	126.7
C-H	O=[N+]([O-])c1[c]c2[nH]c(C(F)(F)F)nc2cc1 + [H]	116.6
C-H	O=[N+]([O-])c1[c]cc2nc(C(F)(F)F)[nH]c2c1 + [H]	115.9
C-H	O=[N+]([O-])c1c[c]c2nc(C(F)(F)F)[nH]c2c1 + [H]	115.8
C-C	O=[N+]([O-])c1ccc2n[c][nH]c2c1 + F[C](F)F	109.7
N-H	O=[N+]([O-])c1ccc2c(c1)[N]C(C(F)(F)F)=N2 + [H]	104.5
C-N	O=[N+][O-] + FC(F)(F)c1nc2cc[c]cc2[nH]1	73.5

### O=[N+]([O-])c1ccc2nc(C3CC3)[nH]c2c1

bond	radicals formed	bond dissociation enthalpy (kcal/mol)
C-C	O=[N+]([O-])c1ccc2n[c][nH]c2c1 + [CH]1CC1	121.2
C-H	O=[N+]([O-])c1[c]c2[nH]c(C3CC3)nc2cc1 + [H]	116.0
C-H	O=[N+]([O-])c1[c]cc2nc(C3CC3)[nH]c2c1 + [H]	115.6
C-H	O=[N+]([O-])c1c[c]c2nc(C3CC3)[nH]c2c1 + [H]	115.2
C-H	O=[N+]([O-])c1ccc2nc(C3[CH]C3)[nH]c2c1 + [H]	109.2
C-H	O=[N+]([O-])c1ccc2nc([C]3CC3)[nH]c2c1 + [H]	100.9
N-H	O=[N+]([O-])c1ccc2c(c1)[N]C(C1CC1)=N2 + [H]	99.8
C-N	O=[N+][O-] + [c]1ccc2nc(C3CC3)[nH]c2c1	75.5